## Electron affinities of radicals (calculated, gas phase, 298.15 K, from a machine-learned potential, ±2 kJ/mol)

radical                   anion                      electron affinity (kJ/mol)
O=C[CH]C(=O)C=C(O)[SiH3]  O=C[CH-]C(=O)C=C(O)[SiH3]  321
[O]C([SiH3])=CC(=O)CC=O   O=CCC(=O)C=C([O-])[SiH3]   341
[C]#CCC(=O)C=[N+]=[N-]    [C-]#CCC(=O)C=[N+]=[N-]    312
C#C[CH]C(=O)C=[N+]=[N-]   C#C[CH-]C(=O)C=[N+]=[N-]   221
[C]#CCCC(=O)C=[N+]=[N-]   [C-]#CCCC(=O)C=[N+]=[N-]   331
C#CC[CH]C(=O)C=[N+]=[N-]  C#CC[CH-]C(=O)C=[N+]=[N-]  205
C=C[CH]C(=O)C=[N+]=[N-]   C=C[CH-]C(=O)C=[N+]=[N-]   192